Conformers, computed (isolated molecules, atoms numbered as in the SMILES, hydrogens last, ±0.1 kcal/mol)

**C[C@@H](CN(C)C)CS(C)(=O)=O**

| conformer | shape | ΔE (kcal/mol) |
| --- | --- | --- |
| 1 | C1-C2-C3-N4 177°; C2-C3-N4-C5 64°; C1-C2-C7-S8 87°; C2-C7-S8-C9 176° | 0.00 |
| 2 | C1-C2-C3-N4 -174°; C2-C3-N4-C5 -159°; C1-C2-C7-S8 86°; C2-C7-S8-C9 74° | 0.79 |
| 3 | C1-C2-C3-N4 180°; C2-C3-N4-C5 -159°; C1-C2-C7-S8 -52°; C2-C7-S8-C9 -167° | 1.63 |
| 4 | C1-C2-C3-N4 64°; C2-C3-N4-C5 -104°; C1-C2-C7-S8 161°; C2-C7-S8-C9 -174° | 2.14 |
| 5 | C1-C2-C3-N4 -55°; C2-C3-N4-C5 171°; C1-C2-C7-S8 72°; C2-C7-S8-C9 169° | 2.17 |

**CC(C)(C)c1ncc(NC(=O)c2cc(C#N)ccn2)cc1Cl**

| conformer | shape | ΔE (kcal/mol) |
| --- | --- | --- |
| 1 | C1-C2-C5-N6 -119°; C7-C8-N9-C10 179°; C8-N9-C10-O11 0°; N9-C10-C12-C13 -180°; hydrogen bond N9-H···N19 2.13 Å | 0.00 |
| 2 | C1-C2-C5-N6 119°; C7-C8-N9-C10 0°; C8-N9-C10-O11 0°; N9-C10-C12-C13 -180°; hydrogen bond N9-H···N19 2.13 Å | 0.91 |

**O=C(Nc1c(CF)ccc(NO)c1/C=N\O)N[C@@H]1CCOCS1**

| conformer | shape | ΔE (kcal/mol) |
| --- | --- | --- |
| 1 | O1-C2-N3-C4 14°; C2-N3-C4-C5 42°; C4-C5-C6-F7 47°; C9-C10-N11-O12 14°; C10-N11-O12-H30 -121°; N17 on C18 equatorial; hydrogen bond N3-H···O16 1.99 Å; hydrogen bond O16-H···O21 2.10 Å | 0.00 |
| 2 | O1-C2-N3-C4 12°; C2-N3-C4-C5 115°; C4-C5-C6-F7 63°; C9-C10-N11-O12 25°; C10-N11-O12-H30 60°; N17 on C18 equatorial; hydrogen bond N11-H···O16 2.13 Å | 1.70 |
| 3 | O1-C2-N3-C4 -7°; C2-N3-C4-C5 61°; C4-C5-C6-F7 146°; C9-C10-N11-O12 -33°; C10-N11-O12-H30 123°; hydrogen bond N3-H···O16 1.95 Å | 3.07 |

**O=C(CF)CC(=O)c1ccc([N+](=O)[O-])cc1**

| conformer | shape | ΔE (kcal/mol) |
| --- | --- | --- |
| 1 | O1-C2-C3-F4 -168°; O1-C2-C5-C6 -113°; C2-C5-C6-O7 6°; C5-C6-C8-C9 179°; C10-C11-N12-O13 -1° | 0.00 |
| 2 | O1-C2-C3-F4 173°; O1-C2-C5-C6 2°; C2-C5-C6-O7 105°; C5-C6-C8-C9 178°; C10-C11-N12-O13 -1° | 1.28 |
| 3 | O1-C2-C3-F4 153°; O1-C2-C5-C6 91°; C2-C5-C6-O7 88°; C5-C6-C8-C9 15°; C10-C11-N12-O13 0° | 1.61 |
| 4 | O1-C2-C3-F4 -178°; O1-C2-C5-C6 123°; C2-C5-C6-O7 131°; C5-C6-C8-C9 165°; C10-C11-N12-O13 -2° | 1.80 |

**C[C@@](CNO)([C@@H](N)O)[C@H]1CC[C@H]1NN**

| conformer | shape | ΔE (kcal/mol) |
| --- | --- | --- |
| 1 | C1-C2-C3-N4 177°; C2-C3-N4-O5 78°; C3-N4-O5-H21 36°; C1-C2-C6-N7 57°; C2-C6-N7-H23 -168° | 0.00 |
| 2 | C1-C2-C3-N4 176°; C2-C3-N4-O5 -179°; C3-N4-O5-H21 -122°; C1-C2-C6-N7 64°; C2-C6-N7-H23 73°; hydrogen bond N4-H···O8 2.13 Å | 1.52 |
| 3 | C1-C2-C3-N4 59°; C2-C3-N4-O5 -175°; C3-N4-O5-H21 -124°; C1-C2-C6-N7 175°; C2-C6-N7-H23 167°; hydrogen bond N14-H···N7 2.15 Å | 2.11 |
| 4 | C1-C2-C3-N4 -177°; C2-C3-N4-O5 95°; C3-N4-O5-H21 -125°; C1-C2-C6-N7 60°; C2-C6-N7-H23 -176°; hydrogen bond N14-H···N7 2.25 Å | 2.73 |
| 5 | C1-C2-C3-N4 -66°; C2-C3-N4-O5 -78°; C3-N4-O5-H21 -122°; C1-C2-C6-N7 -69°; C2-C6-N7-H23 -172° | 3.12 |

**C[C@@](CNO)([C@@H]1CC[C@@H]1NN)[C@@H](N)O**

| conformer | shape | ΔE (kcal/mol) |
| --- | --- | --- |
| 1 | C1-C2-C3-N4 -63°; C2-C3-N4-O5 -95°; C3-N4-O5-H21 131°; C1-C2-C6-C7 -162°; C8-C9-N10-N11 69° | 0.00 |
| 2 | C1-C2-C3-N4 -45°; C2-C3-N4-O5 177°; C3-N4-O5-H21 121°; C1-C2-C6-C7 -63°; C8-C9-N10-N11 76°; hydrogen bond N10-H···O14 2.24 Å | 0.77 |
| 3 | C1-C2-C3-N4 -52°; C2-C3-N4-O5 176°; C3-N4-O5-H21 120°; C1-C2-C6-C7 -56°; C8-C9-N10-N11 177° | 3.08 |
| 4 | C1-C2-C3-N4 -162°; C2-C3-N4-O5 84°; C3-N4-O5-H21 -91°; C1-C2-C6-C7 -55°; C8-C9-N10-N11 167°; hydrogen bond O5-H···N13 1.88 Å | 3.26 |
| 5 | C1-C2-C3-N4 59°; C2-C3-N4-O5 91°; C3-N4-O5-H21 -125°; C1-C2-C6-C7 61°; C8-C9-N10-N11 163° | 4.35 |